Calculated geometry (gas phase, Å, at the energy minimum)

**C=CCC(C)(C)n1ncnn1, C7H12N4**

23
C=CCC(C)(C)n1ncnn1
H 1.4123 -0.2662 -1.8276
N -0.4110 1.5139 1.1626
C 1.7696 -0.9784 0.1578
H 2.8429 -1.3107 1.9407
H -2.0380 1.0681 -1.6590
H -0.5567 2.0191 -1.4632
H 1.6907 -2.0362 -0.0648
C -0.4048 -0.0154 -0.7505
C -0.9905 -1.3834 -1.0588
C 2.4037 -0.5925 1.2638
N -1.5371 -0.3765 1.4144
N -0.8011 0.3721 0.6161
C -0.9505 1.0353 -1.7092
N -1.6538 0.2874 2.5424
C -0.9624 1.4274 2.3653
H -2.0774 -1.3513 -1.0455
H -0.6594 -1.6772 -2.0542
H 2.4962 0.4559 1.5157
H -0.6680 -2.1316 -0.3405
H 1.4815 0.9910 -0.5937
C 1.1328 -0.0208 -0.8006
H -0.8620 2.1894 3.1155
H -0.6570 0.7807 -2.7266

Rotational constants (GHz): 1.443, 1.105, 0.847

**CN(C)C[C@H](F)CCO, C6H14FNO**

23
CN(C)C[C@H](F)CCO
H -0.9076 0.4432 -1.1515
H 1.0626 0.1263 -2.3641
H -0.5116 -2.5096 1.1804
C 0.7067 1.0908 -1.9777
H -1.3704 -2.4370 -0.3734
H 1.0314 2.3298 -0.2509
H 2.4947 1.6376 -0.9494
C -0.5714 -1.9901 0.2144
F 2.4662 0.6589 1.2866
H -0.1514 1.0660 1.4700
O -0.6961 1.0966 -1.8450
H -2.1176 -0.8045 2.0672
C 1.4917 0.3193 0.3427
H 0.9481 1.8430 -2.7265
H -2.3522 0.6768 1.1130
C 0.2173 0.0932 1.1427
H -2.9034 -0.8776 0.4770
H 0.4783 -0.4833 2.0412
N -0.8397 -0.5681 0.3841
H 1.8282 -0.6102 -0.1221
H 0.3638 -2.1421 -0.3179
C 1.4544 1.4258 -0.6931
C -2.1220 -0.3848 1.0522

Rotational constants (GHz): 1.723, 1.293, 0.896

**N[C@](O)(CC1CC1)Oc1ccccc1, C11H15NO2**

29
N[C@](O)(CC1CC1)Oc1ccccc1
C -2.0590 0.4014 2.4840
H -2.9646 0.8642 2.1183
H -2.0622 1.5596 -2.1722
H -0.0653 -0.1391 1.7019
C -1.4470 -0.1148 -0.0008
H -1.0691 3.1330 -0.4484
H -1.6362 0.8582 3.3658
C 3.2569 -1.6508 -1.3659
H 4.3135 -0.8157 0.3084
C -1.9421 -1.0915 2.3412
C 2.1188 -1.5548 -2.1568
C 2.4694 0.2071 -0.0475
H 2.5857 0.9058 0.7691
C 3.4309 -0.7584 -0.3129
H -1.5263 2.2853 0.8759
C 1.1536 -0.5815 -1.9125
H -2.5281 -0.1503 -0.1462
C -1.1196 -0.1937 1.4658
H -1.0220 -0.9681 -0.5278
C -0.9440 1.1540 -0.6824
O 0.4619 1.3089 -0.5196
H 1.9771 -2.2366 -2.9837
H -1.4416 -1.6378 3.1249
N -1.5747 2.3135 -0.1337
C 1.3290 0.2933 -0.8429
H -2.7673 -1.6119 1.8777
H 0.2858 -0.4934 -2.5459
H 4.0003 -2.4075 -1.5691
O -1.2140 1.1214 -2.0645

Rotational constants (GHz): 1.074, 0.475, 0.400

**O=C1OC[C@H](CCO)[C@H]1c1ccc([N+](=O)[O-])cc1, C12H13NO5**

31
O=C1OC[C@H](CCO)[C@H]1c1ccc([N+](=O)[O-])cc1
H -3.6678 0.6532 1.4812
H -0.2691 -0.2591 -1.6424
H 0.7251 -1.9210 -3.0789
O 0.1424 -2.9804 -1.4226
H 2.7021 -0.0735 -0.9780
O -2.1831 2.9178 4.2389
O -0.9213 -3.2890 0.5214
H -0.1517 1.8586 3.5779
H 2.4756 0.4949 -4.4028
H -2.3194 -0.8965 0.0854
N -2.7690 2.2442 3.4040
C 1.7508 0.3759 -1.2751
C -0.2267 -2.6120 -0.1775
H 2.0167 -2.2560 -1.9139
H 1.2138 0.3111 2.1837
H 2.6783 1.8399 -2.5349
H 1.3402 -1.4555 0.6302
C -1.8347 -0.2841 0.8332
C 0.9711 -1.9662 -2.0254
C 0.1476 0.3911 2.0182
H 0.9792 1.5194 -2.9195
H 1.5077 1.1429 -0.5353
C 1.9223 1.0554 -2.6145
C 0.6632 -0.6847 -1.2570
C -0.6018 1.2562 2.8051
C -2.6004 0.5714 1.6100
C 0.3818 -1.2512 0.1397
O 2.3212 0.0688 -3.5587
C -0.4547 -0.3798 1.0249
C -1.9657 1.3313 2.5813
O -3.9735 2.2770 3.2015

Rotational constants (GHz): 0.748, 0.210, 0.180

**O=S(=O)(N[C@H]1CCCC[C@H]2COCN[C@H]21)C1CCOCC1, C14H26N2O4S**

47
O=S(=O)(N[C@H]1CCCC[C@H]2COCN[C@H]21)C1CCOCC1
C 1.8179 -0.8087 0.3915
S -1.9148 0.0734 1.1537
C -0.3557 3.2262 3.1487
C -0.2993 1.9862 2.2733
H 0.2848 0.5197 -0.3409
C 0.3904 -0.5360 -0.0893
N 0.0181 -2.7903 -0.9609
H -1.1036 -1.1400 -1.4544
H -1.3999 0.4669 3.3603
C 2.7584 0.1468 -1.8388
H 3.8667 -0.4974 -0.1097
C 2.9123 -0.0128 -0.3236
H -0.7858 -1.8040 1.0557
H 2.5613 -1.9983 -2.1507
H 0.5977 1.4083 2.4931
H -0.4595 2.9294 4.1992
C -0.4708 -3.5956 -2.0511
H -2.9060 2.1564 3.8707
C -1.5568 1.1490 2.5248
C -0.0427 -1.3646 -1.3048
H -0.2547 2.2973 1.2284
H -2.3985 3.3466 1.1143
O -1.4213 4.0913 2.7855
H 2.1156 1.0051 -2.0518
H 0.9791 -3.0617 -0.7898
H 2.9719 0.9832 0.1204
O -2.0821 0.8986 -0.0091
N -0.5470 -0.8176 1.0118
H 3.7363 0.4013 -2.2496
C 0.1040 -2.0307 -3.6675
H 2.5507 -1.0490 -3.6111
C -2.7698 2.0598 2.7933
H -0.3577 -4.6489 -1.8124
H -3.3953 4.0811 2.3744
H 0.3508 -0.0511 -2.9444
O -2.9548 -0.8206 1.5611
H -3.6836 1.6210 2.3933
H 0.5598 3.8079 3.0566
C 2.1891 -1.0643 -2.5808
O 0.2370 -3.3822 -3.2589
H -0.9570 -1.8096 -3.8415
C 0.6614 -1.0543 -2.6306
H 2.0312 -1.8774 0.3258
C -2.5397 3.4339 2.1945
H 1.8562 -0.5745 1.4553
H 0.6356 -1.9402 -4.6132
H -1.5300 -3.3597 -2.2007

Rotational constants (GHz): 0.543, 0.168, 0.145

**O=S(=O)(N[C@H]1CCCC[C@@H]2COCN[C@H]21)C1CCOCC1, C14H26N2O4S**

47
O=S(=O)(N[C@H]1CCCC[C@@H]2COCN[C@H]21)C1CCOCC1
H -0.7590 -2.0977 2.4546
H 1.4383 -1.6397 1.2876
H -2.9461 -3.1880 0.6486
H -0.9717 -0.1317 1.1574
O 2.3193 -0.9411 -1.7125
C -2.6471 -2.5470 1.4815
H -1.4285 1.7073 -0.2096
H -3.7935 -1.0158 0.4911
C 2.7028 3.4841 -1.0329
O 3.4853 -0.7060 0.4739
S 2.3293 -0.5030 -0.3472
N -0.6933 -0.2157 -1.7257
C -1.1245 -1.1679 -0.7084
C -2.2416 0.9783 -0.1510
H 2.7491 1.5787 1.6255
C -2.9066 -1.0781 1.1266
H 1.7542 3.6998 -1.5428
H 1.5785 3.7166 2.0072
C 1.8256 1.7787 1.0807
H -1.2005 -3.7867 2.4676
H 1.0002 1.3023 1.6122
C -1.2001 -2.8912 1.8444
H -3.1403 -0.5239 2.0391
C 3.0072 1.9958 -1.1132
H 3.0271 1.6737 -2.1543
C -1.7581 -0.3515 0.4311
C 0.0693 -2.0137 -0.2609
C -0.3288 -3.1931 0.6233
H -3.0403 1.4010 0.4565
H -2.3448 -0.2874 -3.0794
H -1.4811 1.2701 -2.9425
H 0.5927 -3.6891 0.9382
O 2.6315 3.9353 0.3062
H -0.8621 -3.9113 -0.0036
N 1.0757 -1.2080 0.4492
C -1.8308 0.3920 -2.3892
H -1.8753 -1.8654 -1.1150
H 0.6321 3.4898 0.5251
C 1.5954 3.2809 1.0108
C 1.9393 1.2311 -0.3357
H 0.5362 -2.4230 -1.1605
H -3.3005 -2.8163 2.3123
H -0.0614 -0.6351 -2.3970
H 0.9758 1.2832 -0.8495
H 3.9879 1.8038 -0.6748
O -2.8058 0.7598 -1.4353
H 3.4889 4.0650 -1.5096

Rotational constants (GHz): 0.423, 0.219, 0.185